**Electron affinities of radicals (calculated, isolated molecules, 298.15 K, ±2 kJ/mol)**

radical,anion,electron affinity (kJ/mol)
[NH]CC1COC(C=O)C1,[NH-]CC1COC(C=O)C1,120.8
NCC1CO[C](C=O)C1,NCC1CO[C-](C=O)C1,116.4
[NH]CC1COC(CN)C1,[NH-]CC1COC(CN)C1,96.5
[NH]CC1CC(CN)CO1,[NH-]CC1CC(CN)CO1,88.7